**Computed enthalpies of homolysis (isolated molecules, 298.15 K, some bonds left out, ±2 kJ/mol)**

COC(=O)CCC(C)N:

bond: radicals formed, enthalpy of homolysis (kJ/mol)
- C-C: COC(=O)CC[CH]N + [CH3], 347
- C-C: [CH2]CC(=O)OC + C[CH]N, 350
- C-N: C[CH]CCC(=O)OC + [NH2], 365
- C-C: [CH2]C(=O)OC + [CH2]C(C)N, 366
- C-O: [CH3] + CC(N)CCC([O])=O, 367
- C-H: COC(=O)CC[C](C)N + [H], 383
- C-C: CO[C]=O + [CH2]CC(C)N, 395
- C-H: COC(=O)[CH]CC(C)N + [H], 397
- C-H: [CH2]OC(=O)CCC(C)N + [H], 416
- N-H: COC(=O)CCC(C)[NH] + [H], 420
- C-H: COC(=O)C[CH]C(C)N + [H], 420
- C-O: C[O] + CC(N)CC[C]=O, 421
- C-H: [CH2]C(N)CCC(=O)OC + [H], 428

Fc1ccc(N2CC2)cc1:

- C-N: Fc1cc[c]cc1 + C1C[N]1, 397
- C-H: Fc1ccc(N2[CH]C2)cc1 + [H], 438
- C-H: Fc1c[c]c(N2CC2)cc1 + [H], 477
- C-H: Fc1[c]cc(N2CC2)cc1 + [H], 481
- C-F: [F] + [c]1ccc(N2CC2)cc1, 529

NN=COc1ccccc1:

- C-O: NN=C[O] + [c]1ccccc1, 276
- N-N: [NH2] + [N]=COc1ccccc1, 281
- C-O: [CH]=NN + [O]c1ccccc1, 317
- N-H: [NH]N=COc1ccccc1 + [H], 378
- C-H: NN=[C]Oc1ccccc1 + [H], 447
- C-H: NN=COc1c[c]ccc1 + [H], 472
- C-H: NN=COc1cc[c]cc1 + [H], 475
- C-H: NN=COc1[c]cccc1 + [H], 481

CN(C)CC(N=O)P(C)C:

- C-N: CN(C)C[CH]P(C)C + [N]=O, 151
- C-P: CN(C)C[CH]N=O + C[P]C, 183
- C-C: [CH2]N(C)C + CP(C)[CH]N=O, 207
- C-H: CN(C)C[C](N=O)P(C)C + [H], 277
- C-P: C[P]C(CN(C)C)N=O + [CH3], 311
- C-N: C[N]C + [CH2]C(N=O)P(C)C, 325
- C-N: [CH3] + C[N]CC(N=O)P(C)C, 327
- C-H: CN(C)[CH]C(N=O)P(C)C + [H], 385
- C-H: [CH2]N(C)CC(N=O)P(C)C + [H], 391
- C-H: [CH2]P(C)C(CN(C)C)N=O + [H], 409

CC(CCN)ON=O:

- N-O: CC([O])CCN + [N]=O, 177
- C-O: C[CH]CCN + [O]N=O, 259
- C-C: [CH2]C(C)ON=O + [CH2]N, 351
- C-N: [CH2]CC(C)ON=O + [NH2], 361
- C-C: [CH3] + NCC[CH]ON=O, 373
- C-H: CC(C[CH]N)ON=O + [H], 383
- C-H: C[C](CCN)ON=O + [H], 411
- N-H: CC(CC[NH])ON=O + [H], 416
- C-H: CC([CH]CN)ON=O + [H], 421
- C-H: [CH2]C(CCN)ON=O + [H], 430

CC#CC=CC(=O)OCC:

- C-H: [CH2]C#CC=CC(=O)OCC + [H], 365
- C-C: [CH2]OC(=O)C=CC#CC + [CH3], 376
- C-O: CC#CC=CC([O])=O + [CH2]C, 377
- C-H: CC#CC=CC(=O)O[CH]C + [H], 407
- C-O: CC#CC=C[C]=O + CC[O], 417
- C-H: CC#C[C]=CC(=O)OCC + [H], 426
- C-H: [CH2]COC(=O)C=CC#CC + [H], 431
- C-C: [CH]=CC#CC + CCO[C]=O, 450
- C-H: CC#CC=[C]C(=O)OCC + [H], 477
- C-C: [CH3] + [C]#CC=CC(=O)OCC, 524
- C-C: [C]#CC + [CH]=CC(=O)OCC, 584